Enthalpies of isomers of C7H11N, calculated (gas phase, 298.15 K, ±0.016 eV)

isomer	enthalpy above the lowest of these (eV)
C#CCNCC1CC1	2.774
C#C[C@H](CN)CC=C	2.203
C#C[C@H]1CCCCN1	1.597
C[C@H](C#N)C1CCC1	0.625
C=CC[C@H](C#N)CC	0.480
CC(C)n1cccc1	0.000